Reaction enthalpies from bond strengths, calculated (isolated molecules, 298.15 K, bond dissociation enthalpies in kcal/mol, machine-learned potential, ±0.6 kcal/mol)

CC(=O)C(N)C(=O)NCCO + hydrogen chloride, Cl → CC(=O)C(N)C(=O)NCCl + methanol, CO
Broken: C-C in CC(=O)C(N)C(=O)NCCO 81.7, Cl-H in hydrogen chloride, Cl 103.0
Formed: C-Cl in CC(=O)C(N)C(=O)NCCl 77.4, C-H in methanol, CO 96.0
ΔH = 184.7 - 173.4 = 11.3 kcal/mol

CC(=O)CC(N)C(=O)NCC(=O)O + methane, C → CC(N)C(=O)NCC(=O)O + acetone, CC(C)=O
Broken: C-C in CC(=O)CC(N)C(=O)NCC(=O)O 74.0, C-H in methane, C 104.7
Formed: C-C in CC(N)C(=O)NCC(=O)O 78.0, C-H in acetone, CC(C)=O 96.4
ΔH = 178.7 - 174.4 = 4.3 kcal/mol